Calculated binding of pairs of molecules (isolated molecules, best geometry found, against the relaxed molecules far apart, ±0.1 kcal/mol)

pair: binding energy (kcal/mol)
c1ccsc1 with CS(C)(=O)=O: 5.0

20
c1ccsc1 and CS(C)(=O)=O, binding energy 5.0 kcal/mol
C -2.9724 -0.1021 -0.1211
C -2.2840 -1.1703 0.5209
C -1.2523 -1.6549 -0.2298
S -1.1168 -0.8208 -1.7183
C -2.4437 0.1973 -1.3443
H -3.8211 0.4125 0.3013
H -2.5397 -1.5574 1.4947
H -0.5375 -2.4182 0.0240
H -2.7718 0.9439 -2.0469
C 2.5247 0.5861 -0.9385
S 2.1724 0.0395 0.7027
C 0.7449 0.9756 1.1517
O 1.8027 -1.3457 0.6347
O 3.2549 0.4444 1.5507
H 1.6742 0.3631 -1.5771
H 3.3988 0.0215 -1.2544
H 2.7476 1.6492 -0.9223
H 1.0096 2.0291 1.1748
H 0.4706 0.6329 2.1467
H -0.0613 0.7744 0.4502